**Deprotonation enthalpies, computed (gas phase, 298.15 K, ±2 kJ/mol)**

CC(C)(C)CS(=O)(=O)NCCl:

| ion formed | atom | deprotonation enthalpy (kJ/mol) |
| --- | --- | --- |
| CC(C)(C)[CH-]S(=O)(=O)NCCl | C | 1513.0 |

CC(C)(C)CS(=O)(=O)NCN:

| ion formed | atom | deprotonation enthalpy (kJ/mol) |
| --- | --- | --- |
| CC(C)(C)CS(=O)(=O)[N-]CN | N | 1434.9 |
| CC(C)(C)[CH-]S(=O)(=O)NCN | C | 1533.8 |